Bond strengths, computed (gas phase, 298.15 K, ±2 kJ/mol):

COC(N)C(=O)OCN:

| bond | radicals formed | bond dissociation enthalpy (kJ/mol) |
| --- | --- | --- |
| C-O | C[O] + N[CH]C(=O)OCN | 282.6 |
| C-N | CO[CH]C(=O)OCN + [NH2] | 332.1 |
| C-H | CO[C](N)C(=O)OCN + [H] | 344.4 |
| C-O | [CH3] + NCOC(=O)C(N)[O] | 351.8 |
| C-C | CO[CH]N + NCO[C]=O | 354.4 |
| C-O | COC(N)C([O])=O + [CH2]N | 369.0 |
| C-N | [CH2]OC(=O)C(N)OC + [NH2] | 380.7 |
| C-H | [CH2]OC(N)C(=O)OCN + [H] | 403.1 |
| C-H | COC(N)C(=O)O[CH]N + [H] | 411.7 |
| C-O | COC(N)[C]=O + NC[O] | 411.8 |
| N-H | COC([NH])C(=O)OCN + [H] | 432.5 |
| N-H | COC(N)C(=O)OC[NH] + [H] | 433.6 |

COC(N)C(=O)OCNC(C)=O:

| bond | radicals formed | bond dissociation enthalpy (kJ/mol) |
| --- | --- | --- |
| C-O | C[O] + CC(=O)NCOC(=O)[CH]N | 288.2 |
| C-N | CO[CH]C(=O)OCNC(C)=O + [NH2] | 332.2 |
| C-H | CO[C](N)C(=O)OCNC(C)=O + [H] | 340.6 |
| C-O | [CH3] + CC(=O)NCOC(=O)C(N)[O] | 358.4 |
| C-C | CO[CH]N + CC(=O)NCO[C]=O | 364.7 |
| C-O | COC(N)C([O])=O + [CH2]NC(C)=O | 368.3 |
| C-C | COC(N)C(=O)OCN[C]=O + [CH3] | 375.0 |
| C-H | [CH2]OC(N)C(=O)OCNC(C)=O + [H] | 403.3 |
| C-H | [CH2]C(=O)NCOC(=O)C(N)OC + [H] | 411.4 |
| C-N | COC(N)C(=O)OC[NH] + C[C]=O | 414.0 |
| C-N | [CH2]OC(=O)C(N)OC + CC([NH])=O | 417.7 |
| C-H | COC(N)C(=O)O[CH]NC(C)=O + [H] | 418.8 |
| C-O | COC(N)[C]=O + CC(=O)NC[O] | 420.7 |
| N-H | COC([NH])C(=O)OCNC(C)=O + [H] | 443.8 |
| N-H | COC(N)C(=O)OC[N]C(C)=O + [H] | 462.5 |